Calculated tautomeric equilibria (isolated molecules, 298.15 K, from a machine-learned potential, ±3 kJ/mol)

tautomer A	tautomer B	ΔH (A to B) (kJ/mol)	ΔG (A to B) (kJ/mol)	B at equilibrium (%)
COC(O)=CNS(=O)(=O)c1cccc(C(N)=O)c1	COC(=O)CNS(=O)(=O)c1cccc(C(N)=O)c1	-99	-99	>99
COC(O)=CNS(=O)(=O)c1cccc(C(=N)O)c1	COC(=O)CNS(=O)(=O)c1cccc(C(N)=O)c1	-155	-155	>99
COC(=O)CNS(=O)(=O)c1cccc(C(=N)O)c1	COC(=O)CNS(=O)(=O)c1cccc(C(N)=O)c1	-61	-59	>99
COC(O)=CNS(=O)(=O)c1cccc(C)c1	COC(=O)CNS(=O)(=O)c1cccc(C)c1	-105	-103	>99
COC(O)=CNS(=O)(=O)c1cccc(C2CC2)c1	COC(=O)CNS(=O)(=O)c1cccc(C2CC2)c1	-96	-98	>99
COC(O)=CNS(=O)(=O)c1cccc(C=O)c1	COC(=O)CNS(=O)(=O)c1cccc(C=O)c1	-101	-101	>99